Computed reaction thermochemistry (gas phase, 298.15 K, ±3 kJ/mol)

reaction: type, heat of reaction (kJ/mol), ΔG (kJ/mol)
CN=C(CCl)OC + ClCl → CN=C(CCl)OCCl + Cl: chlorination of a saturated carbon, -119.7, -117.2
C#Cc1cnc(Cc2ccccc2)nc1 + C → C#C + Cc1cnc(Cc2ccccc2)nc1: exchange of groups with methane, 29.8, 26.5
NC(=O)c1ncsn1 + ClCl → NC(=O)c1nsc(Cl)n1 + Cl: chlorination of the aromatic ring, -109.2, -107.0
C#CCCC(CC=O)C(=O)OC + ClCl → C#CCCC(CC=O)C(=O)OCCl + Cl: chlorination of a saturated carbon, -116.6, -113.6
CC(Cc1ccncc1)OC(=O)CCl + ClCl → CC(Cc1ccncc1)OC(=O)C(Cl)Cl + Cl: chlorination of a saturated carbon, -102.0, -98.2
CC(N)(O)S(C)(=O)=O → C=C(N)S(C)(=O)=O + O: loss of water, 65.7, 21.5